Calculated enthalpies of isomers (isolated molecules, 298.15 K, machine-learned potential, ±1 kJ/mol)

**C9H12O4**

isomer	relative enthalpy (kJ/mol)
CC(=O)O[C@H]1C[C@@H](C=O)CCC1=O	0.0
CC(=O)O[C@H]1C[C@H](C=O)CCC1=O	0.0

**C8H9F**

isomer	relative enthalpy (kJ/mol)
C#C/C=C(/CF)C1CC1	0.0
C#C/C=C(\CF)C1CC1	1.9

**C4H7ClO2**

isomer	relative enthalpy (kJ/mol)
CC(=O)C[C@H](O)Cl	0.0
CC(=O)[C@H](O)CCl	16.6
O=C(CCl)CCO	38.8
C=CCC(O)(O)Cl	44.5